Conformers (calculated, gas phase, atoms numbered as in the SMILES, hydrogens last, from a machine-learned potential, ±0.1 kcal/mol)

CC(=O)N[C@H](C(C)=O)[C@](C)(CN)c1ccccc1/C=N\O

| conformer | shape | ΔE (kcal/mol) |
| --- | --- | --- |
| 1 | C1-C2-N4-C5 172°; C2-N4-C5-C6 -128°; N4-C5-C6-C7 153°; N4-C5-C9-C10 73°; C5-C9-C11-N12 -169° | 0.00 |
| 2 | C1-C2-N4-C5 169°; C2-N4-C5-C6 -129°; N4-C5-C6-C7 143°; N4-C5-C9-C10 58°; C5-C9-C11-N12 -169° | 0.98 |
| 3 | C1-C2-N4-C5 -174°; C2-N4-C5-C6 -56°; N4-C5-C6-C7 129°; N4-C5-C9-C10 56°; C5-C9-C11-N12 75°; hydrogen bond N4-H···N12 2.08 Å | 2.65 |
| 4 | C1-C2-N4-C5 179°; C2-N4-C5-C6 -129°; N4-C5-C6-C7 70°; N4-C5-C9-C10 51°; C5-C9-C11-N12 -57°; hydrogen bond N12-H···O3 2.11 Å | 3.06 |
| 5 | C1-C2-N4-C5 -178°; C2-N4-C5-C6 -111°; N4-C5-C6-C7 16°; N4-C5-C9-C10 178°; C5-C9-C11-N12 44° | 4.02 |

CC(=O)N[C@H]([C@H](/C=N\O)c1ncco1)[Si](C)(C)C

| conformer | shape | ΔE (kcal/mol) |
| --- | --- | --- |
| 1 | C1-C2-N4-C5 -178°; C2-N4-C5-C6 -107°; N4-C5-C6-C7 57°; C5-C6-C7-N8 178°; C7-N8-O9-H26 180° | 0.00 |
| 2 | C1-C2-N4-C5 171°; C2-N4-C5-C6 -78°; N4-C5-C6-C7 -59°; C5-C6-C7-N8 94°; C7-N8-O9-H26 174° | 0.55 |
| 3 | C1-C2-N4-C5 -9°; C2-N4-C5-C6 -109°; N4-C5-C6-C7 55°; C5-C6-C7-N8 80°; C7-N8-O9-H26 177° | 1.03 |
| 4 | C1-C2-N4-C5 -179°; C2-N4-C5-C6 -132°; N4-C5-C6-C7 167°; C5-C6-C7-N8 110°; C7-N8-O9-H26 178° | 1.78 |
| 5 | C1-C2-N4-C5 3°; C2-N4-C5-C6 -119°; N4-C5-C6-C7 172°; C5-C6-C7-N8 109°; C7-N8-O9-H26 177° | 2.85 |

CC(=O)N[C@H]([C@@H](/C=N/O)c1ncco1)[Si](C)(C)C

| conformer | shape | ΔE (kcal/mol) |
| --- | --- | --- |
| 1 | C1-C2-N4-C5 170°; C2-N4-C5-C6 -94°; N4-C5-C6-C7 56°; C5-C6-C7-N8 -109°; C7-N8-O9-H26 177° | 0.00 |
| 2 | C1-C2-N4-C5 175°; C2-N4-C5-C6 -75°; N4-C5-C6-C7 161°; C5-C6-C7-N8 -17°; C7-N8-O9-H26 179° | 0.66 |
| 3 | C1-C2-N4-C5 174°; C2-N4-C5-C6 -126°; N4-C5-C6-C7 53°; C5-C6-C7-N8 -114°; C7-N8-O9-H26 178° | 0.88 |
| 4 | C1-C2-N4-C5 -180°; C2-N4-C5-C6 -121°; N4-C5-C6-C7 163°; C5-C6-C7-N8 -98°; C7-N8-O9-H26 -180° | 1.28 |

CC(=O)N[C@](C(N)=O)(c1ccc(C=O)c(C(C)=O)c1)S(N)(=O)=O

| conformer | shape | ΔE (kcal/mol) |
| --- | --- | --- |
| 1 | C1-C2-N4-C5 175°; C2-N4-C5-C6 -173°; N4-C5-C6-N7 166°; C5-C6-N7-H28 -177°; N4-C5-C9-C10 8°; hydrogen bond N4-H···O8 1.94 Å; hydrogen bond N7-H···O23 1.91 Å; hydrogen bond N21-H···O3 1.84 Å | 0.00 |
| 2 | C1-C2-N4-C5 178°; C2-N4-C5-C6 76°; N4-C5-C6-N7 -52°; C5-C6-N7-H28 -6°; N4-C5-C9-C10 -30°; hydrogen bond N4-H···O22 2.30 Å; hydrogen bond N7-H···O3 1.88 Å; hydrogen bond N21-H···O8 2.02 Å | 2.04 |
| 3 | C1-C2-N4-C5 -179°; C2-N4-C5-C6 76°; N4-C5-C6-N7 -58°; C5-C6-N7-H28 -3°; N4-C5-C9-C10 152°; hydrogen bond N4-H···O23 2.26 Å; hydrogen bond N7-H···O3 1.91 Å | 2.79 |
| 4 | C1-C2-N4-C5 174°; C2-N4-C5-C6 -172°; N4-C5-C6-N7 173°; C5-C6-N7-H28 -24°; N4-C5-C9-C10 17°; hydrogen bond N4-H···O8 1.94 Å; hydrogen bond N7-H···O23 1.99 Å; hydrogen bond N21-H···O3 1.95 Å | 3.95 |
| 5 | C1-C2-N4-C5 173°; C2-N4-C5-C6 -166°; N4-C5-C6-N7 51°; C5-C6-N7-H28 27°; N4-C5-C9-C10 179°; hydrogen bond N7-H···O22 2.23 Å; hydrogen bond N21-H···O3 1.92 Å | 4.09 |

CC(=O)N[C@H](C(N)=O)N(C)c1ncc(Br)s1

| conformer | shape | ΔE (kcal/mol) |
| --- | --- | --- |
| 1 | C1-C2-N4-C5 176°; C2-N4-C5-C6 -155°; N4-C5-C6-N7 166°; C5-C6-N7-H22 2°; N4-C5-N9-C10 47°; hydrogen bond N7-H···N12 2.11 Å | 0.00 |
| 2 | C1-C2-N4-C5 -179°; C2-N4-C5-C6 -84°; N4-C5-C6-N7 60°; C5-C6-N7-H22 178°; N4-C5-N9-C10 -157°; hydrogen bond N4-H···N12 2.02 Å; hydrogen bond N7-H···O3 2.02 Å | 0.55 |
| 3 | C1-C2-N4-C5 169°; C2-N4-C5-C6 -146°; N4-C5-C6-N7 -168°; C5-C6-N7-H22 173°; N4-C5-N9-C10 -87° | 0.75 |
| 4 | C1-C2-N4-C5 170°; C2-N4-C5-C6 -145°; N4-C5-C6-N7 -168°; C5-C6-N7-H22 173°; N4-C5-N9-C10 -86° | 0.85 |
| 5 | C1-C2-N4-C5 170°; C2-N4-C5-C6 -151°; N4-C5-C6-N7 -169°; C5-C6-N7-H22 175°; N4-C5-N9-C10 -95° | 2.65 |

CC(=O)NC(C)(C)CC(=O)Nc1ccsc1

| conformer | shape | ΔE (kcal/mol) |
| --- | --- | --- |
| 1 | C1-C2-N4-C5 -177°; C2-N4-C5-C6 -67°; N4-C5-C8-C9 45°; C5-C8-C9-O10 78°; C8-C9-N11-C12 171°; hydrogen bond N11-H···O3 2.12 Å | 0.00 |
| 2 | C1-C2-N4-C5 179°; C2-N4-C5-C6 -179°; N4-C5-C8-C9 -168°; C5-C8-C9-O10 -73°; C8-C9-N11-C12 -175° | 3.92 |